Reaction enthalpies from bond strengths, computed (isolated molecules, 298.15 K, bond dissociation enthalpies in kcal/mol, ±0.6 kcal/mol):

CCC(NC(=O)c1ccccc1)C(C)(C)C + hydrogen chloride (Cl) -> CC(Cl)C(NC(=O)c1ccccc1)C(C)(C)C + hydrogen ([H][H]): ΔH 12.9 kcal/mol
  broken: C-H in CCC(NC(=O)c1ccccc1)C(C)(C)C 98.4, Cl-H in hydrogen chloride (Cl) 103.0
  formed: C-Cl in CC(Cl)C(NC(=O)c1ccccc1)C(C)(C)C 84.4, H-H in hydrogen ([H][H]) 104.1

CCC(NC(=O)c1ccccc1)C(F)(F)F + bromine (BrBr) -> hydrogen bromide (Br) + O=C(NC(CCBr)C(F)(F)F)c1ccccc1: ΔH -9.9 kcal/mol
  broken: H-C in CCC(NC(=O)c1ccccc1)C(F)(F)F 101.8, Br-Br in bromine (BrBr) 46.0
  formed: H-Br in hydrogen bromide (Br) 87.2, C-Br in O=C(NC(CCBr)C(F)(F)F)c1ccccc1 70.5